Proton affinities (computed, gas phase, 298.15 K, ±2 kJ/mol)

CC(C)C1CC(C2CC2)CCC1=O

ion formed: atom, proton affinity (kJ/mol)
- CC(C)C1CC(C2CC2)CCC1=[OH+]: O, 857

NCC(CO)CCCl

- [NH3+]CC(CO)CCCl: N, 967

O=C(O)CNC(=O)OCS

- O=C(O)CNC(=[OH+])OCS: O, 842
- O=C(O)CNC(=O)OC[SH2+]: S, 809